Acidities of N#CCC=CP (computed, isolated molecules, 298.15 K, machine-learned potential, ±0.4 kcal/mol)

ion formed	atom	deprotonation enthalpy (kcal/mol)
N#C[CH-]C=CP	C	343.6